## Bond lengths and angles (computed, isolated molecules, atoms numbered as in the SMILES, hydrogens last)

### CSCC(=O)/C=C/CN

bond,length (Å)
C1-S2,1.801
S2-C3,1.810
C3-C4,1.510
C4=O5,1.217
C4-C6,1.482
C6=C7,1.335
C7-C8,1.493
C8-N9,1.456

angle,value (degrees)
C1-S2-C3,99.1
S2-C3-C4,108.7
C3-C4-O5,120.5
C3-C4-C6,116.3
O5-C4-C6,123.1
C4-C6-C7,120.7
C6-C7-C8,125.0
C7-C8-N9,112.5

### CSCC(=O)/C=C\CN

bond,length (Å)
C1-S2,1.801
S2-C3,1.810
C3-C4,1.510
C4=O5,1.220
C4-C6,1.477
C6=C7,1.342
C7-C8,1.507
C8-N9,1.463

angle,value (degrees)
C1-S2-C3,99.3
S2-C3-C4,108.8
C3-C4-O5,120.2
C3-C4-C6,116.4
O5-C4-C6,123.3
C4-C6-C7,124.1
C6-C7-C8,126.5
C7-C8-N9,114.5

### CSCC(=O)/C=C\CNC(C)=O

bond,length (Å)
C1-S2,1.802
S2-C3,1.809
C3-C4,1.509
C4=O5,1.222
C4-C6,1.478
C6=C7,1.341
C7-C8,1.508
C8-N9,1.448
N9-C10,1.358
C10-C11,1.508
C10=O12,1.220

angle,value (degrees)
C1-S2-C3,99.1
S2-C3-C4,108.9
C3-C4-O5,120.1
C3-C4-C6,116.3
O5-C4-C6,123.6
C4-C6-C7,124.8
C6-C7-C8,125.7
C7-C8-N9,113.1
C8-N9-C10,119.9
N9-C10-C11,115.7
N9-C10-O12,122.1
C11-C10-O12,122.2

### CSCC(=O)/C=C/CO

bond,length (Å)
C1-S2,1.801
S2-C3,1.809
C3-C4,1.509
C4=O5,1.216
C4-C6,1.483
C6=C7,1.335
C7-C8,1.493
C8-O9,1.411

angle,value (degrees)
C1-S2-C3,99.2
S2-C3-C4,108.7
C3-C4-O5,120.7
C3-C4-C6,116.3
O5-C4-C6,122.9
C4-C6-C7,120.7
C6-C7-C8,124.8
C7-C8-O9,114.5

### CSCC(=O)/C=C\CO

bond,length (Å)
C1-S2,1.801
S2-C3,1.810
C3-C4,1.508
C4=O5,1.223
C4-C6,1.476
C6=C7,1.342
C7-C8,1.509
C8-O9,1.413

angle,value (degrees)
C1-S2-C3,99.6
S2-C3-C4,108.6
C3-C4-O5,119.9
C3-C4-C6,116.6
O5-C4-C6,123.5
C4-C6-C7,124.1
C6-C7-C8,125.8
C7-C8-O9,112.8

### CSCC(=O)/C=C\CS

bond,length (Å)
C1-S2,1.801
S2-C3,1.810
C3-C4,1.509
C4=O5,1.220
C4-C6,1.477
C6=C7,1.342
C7-C8,1.491
C8-S9,1.821

angle,value (degrees)
C1-S2-C3,99.4
S2-C3-C4,108.8
C3-C4-O5,120.2
C3-C4-C6,116.5
O5-C4-C6,123.2
C4-C6-C7,124.5
C6-C7-C8,126.5
C7-C8-S9,111.1